# Calculated conformers (gas phase, atoms numbered as in the SMILES, hydrogens last, machine-learned potential, ±0.1 kcal/mol)

## O=[N+]([O-])/C(=C/c1nnc[nH]1)c1ncno1

conformer	shape	ΔE (kcal/mol)
1	O1-N2-C4-C5 146°; C4-C5-C6-N7 -174°; N2-C4-C11-N12 158°; hydrogen bond N10-H···N12 1.91 Å	0.00
2	O1-N2-C4-C5 176°; C4-C5-C6-N7 6°; N2-C4-C11-N12 -91°	5.33

## OB(O)/C=C/[C@H]1C[C@H]1c1ccc(F)cc1

conformer	shape	ΔE (kcal/mol)
1	H16-O1-B2-O3 177°; O1-B2-O3-H17 -1°; O1-B2-C4-C5 -7°; C4-C5-C6-C7 147°; C7-C8-C9-C10 141°	0.00
2	H16-O1-B2-O3 176°; O1-B2-O3-H17 0°; O1-B2-C4-C5 -11°; C4-C5-C6-C7 146°; C7-C8-C9-C10 -38°	0.00
3	H16-O1-B2-O3 1°; O1-B2-O3-H17 180°; O1-B2-C4-C5 177°; C4-C5-C6-C7 1°; C7-C8-C9-C10 -27°	1.85
4	H16-O1-B2-O3 178°; O1-B2-O3-H17 175°; O1-B2-C4-C5 161°; C4-C5-C6-C7 146°; C7-C8-C9-C10 143°	2.15